## Bonds broken and formed (calculated, isolated molecules, 298.15 K, bond dissociation enthalpies in kJ/mol, from a machine-learned potential, ±2 kJ/mol)

C=Cc1nc(SC)cs1 + O → CO + C=Cc1nc(S)cs1: ΔH 58 kJ/mol
  broken: C-S in C=Cc1nc(SC)cs1 280, O-H in O 496
  formed: C-O in CO 384, S-H in C=Cc1nc(S)cs1 334

CC(C)CCCBr + Cl → CC(C)CCC(Cl)Br + [H][H]: ΔH 72 kJ/mol
  broken: C-H in CC(C)CCCBr 412, Cl-H in Cl 431
  formed: C-Cl in CC(C)CCC(Cl)Br 336, H-H in [H][H] 435